# Bonds broken and formed (computed, gas phase, 298.15 K, bond dissociation enthalpies in kJ/mol, ±2 kJ/mol)

NCc1nccc(F)n1 + O -> OCc1nccc(F)n1 + N
Broken: C-N in NCc1nccc(F)n1 318.4, O-H in O 496.4
Formed: C-O in OCc1nccc(F)n1 357.4, N-H in N 448.6
ΔH = 814.8 - 806.0 = 8.8 kJ/mol

CC(CO)CCC1CC1 + CCl -> CC(C)CCC1CC1 + OCCl
Broken: C-C in CC(CO)CCC1CC1 353.6, C-Cl in CCl 349.7
Formed: C-C in CC(C)CCC1CC1 367.6, C-Cl in OCCl 348.1
ΔH = 703.3 - 715.7 = -12.4 kJ/mol

COCC(N)CCl + CCl -> COCC(C)(N)CCl + Cl
Broken: C-H in COCC(N)CCl 371.6, C-Cl in CCl 349.7
Formed: C-C in COCC(C)(N)CCl 337.8, H-Cl in Cl 431.1
ΔH = 721.3 - 768.9 = -47.6 kJ/mol